**Geometry and vibrations, computed (isolated molecules, Å, at the energy minimum)**

CC(=O)Oc1csc(C(C)C)n1, C8H11NO2S:

23
CC(=O)Oc1csc(C(C)C)n1 C8H11NO2S
C 2.619 3.284 -1.573
C 2.500 1.795 -1.464
O 3.274 0.992 -1.906
O 1.365 1.480 -0.788
C 1.002 0.176 -0.562
C 1.637 -0.980 -0.911
S 0.694 -2.295 -0.345
C -0.461 -1.199 0.307
C -1.695 -1.669 1.020
C -1.713 -1.129 2.448
C -2.941 -1.235 0.251
N -0.172 0.058 0.119
H 3.576 3.536 -2.013
H 2.517 3.737 -0.590
H 1.811 3.662 -2.196
H 2.558 -1.111 -1.443
H -1.661 -2.760 1.053
H -0.839 -1.462 3.006
H -2.607 -1.470 2.969
H -1.712 -0.040 2.431
H -3.838 -1.578 0.764
H -2.973 -0.148 0.182
H -2.943 -1.642 -0.759

Harmonic vibrations (cm^-1): 23, 33, 62, 87, 120, 131, 196, 231, 263, 289, 293, 338, 350, 385, 441, 559, 589, 594, 618, 701, 721, 739, 757, 896, 896, 923, 938, 978, 996, 1045, 1071, 1111, 1131, 1138, 1152, 1216, 1267, 1343, 1358, 1400, 1401, 1412, 1419, 1481, 1487, 1493, 1498, 1507, 1508, 1527, 1562, 1814, 3039, 3041, 3041, 3068, 3118, 3121, 3126, 3130, 3144, 3185, 3314
Zero-point energy: 4.948 eV
Entropy at 298.15 K (vibrations below 60 cm^-1 counted as 60): 473.9 J/(mol K)
Rotational constants (GHz): 1.717, 0.436, 0.377

CC(=O)Oc1csc(C(F)(F)F)n1, C6H4F3NO2S:

17
CC(=O)Oc1csc(C(F)(F)F)n1 C6H4F3NO2S
C 0.428 -2.286 -2.704
C -0.435 -1.451 -1.813
O -1.630 -1.366 -1.857
O 0.347 -0.778 -0.922
C -0.199 0.059 0.009
C -1.502 0.427 0.207
S -1.578 1.513 1.523
C 0.117 1.383 1.698
C 0.869 2.125 2.764
F 1.795 2.924 2.243
F 0.029 2.882 3.478
F 1.479 1.291 3.602
N 0.719 0.599 0.854
H 1.107 -1.642 -3.258
H 1.031 -2.962 -2.102
H -0.200 -2.845 -3.387
H -2.377 0.124 -0.333

Harmonic vibrations (cm^-1): 22, 30, 64, 89, 112, 136, 196, 274, 296, 344, 353, 353, 449, 520, 562, 567, 593, 642, 693, 700, 732, 768, 777, 903, 923, 994, 1045, 1072, 1074, 1160, 1215, 1218, 1257, 1350, 1363, 1413, 1480, 1487, 1508, 1566, 1820, 3070, 3146, 3187, 3310
Zero-point energy: 2.779 eV
Entropy at 298.15 K (vibrations below 60 cm^-1 counted as 60): 464.2 J/(mol K)
Rotational constants (GHz): 1.735, 0.355, 0.311

CC(=O)Oc1csc(C(N)=O)n1, C6H6N2O3S:

18
CC(=O)Oc1csc(C(N)=O)n1 C6H6N2O3S
C -0.453 1.665 3.293
C -1.047 0.817 2.212
O -2.166 0.390 2.184
O -0.120 0.605 1.237
C -0.428 -0.106 0.107
C -1.605 -0.696 -0.271
S -1.394 -1.431 -1.799
C 0.229 -0.902 -1.809
C 1.110 -1.224 -2.966
N 2.365 -0.748 -2.840
O 0.688 -1.857 -3.915
N 0.611 -0.222 -0.759
H -0.249 2.657 2.895
H -1.154 1.734 4.116
H 0.490 1.241 3.627
H -2.536 -0.727 0.259
H 3.030 -0.940 -3.564
H 2.629 -0.254 -2.007

Harmonic vibrations (cm^-1): 27, 57, 74, 90, 117, 172, 199, 261, 298, 305, 344, 385, 494, 507, 561, 593, 609, 636, 691, 716, 750, 763, 787, 904, 924, 1001, 1052, 1072, 1097, 1140, 1171, 1261, 1365, 1399, 1412, 1480, 1487, 1490, 1550, 1614, 1765, 1819, 3069, 3145, 3187, 3310, 3600, 3746
Zero-point energy: 3.378 eV
Entropy at 298.15 K (vibrations below 60 cm^-1 counted as 60): 456.4 J/(mol K)
Rotational constants (GHz): 2.124, 0.434, 0.361

CC(=O)Oc1csc(C2CC2)n1, C8H9NO2S:

21
CC(=O)Oc1csc(C2CC2)n1 C8H9NO2S
C -0.635 -3.763 -1.787
C -1.097 -2.863 -0.682
O -1.979 -3.101 0.095
O -0.354 -1.726 -0.679
C -0.564 -0.738 0.251
C -1.392 -0.722 1.332
S -1.204 0.789 2.125
C -0.040 1.266 0.949
C 0.614 2.582 1.003
C 0.960 3.259 -0.301
C 2.049 2.683 0.544
N 0.196 0.372 0.031
H -0.528 -3.202 -2.712
H -1.345 -4.572 -1.906
H 0.342 -4.168 -1.528
H -2.068 -1.477 1.679
H 0.310 3.212 1.825
H 0.852 4.332 -0.341
H 0.692 2.718 -1.195
H 2.693 3.358 1.087
H 2.498 1.761 0.207

Harmonic vibrations (cm^-1): 30, 49, 65, 83, 113, 158, 191, 292, 332, 345, 361, 378, 558, 580, 593, 606, 692, 722, 737, 750, 806, 832, 894, 905, 914, 924, 998, 1045, 1061, 1071, 1091, 1110, 1123, 1144, 1157, 1213, 1227, 1267, 1362, 1411, 1423, 1464, 1481, 1488, 1506, 1530, 1563, 1814, 3068, 3145, 3151, 3153, 3185, 3187, 3244, 3256, 3315
Zero-point energy: 4.350 eV
Entropy at 298.15 K (vibrations below 60 cm^-1 counted as 60): 455.1 J/(mol K)
Rotational constants (GHz): 1.763, 0.456, 0.374

CC(=O)Oc1nc(C#N)cs1, C6H4N2O2S:

15
CC(=O)Oc1nc(C#N)cs1 C6H4N2O2S
C 2.689 1.404 -1.230
C 1.759 0.662 -0.330
O 1.888 0.427 0.831
O 0.652 0.233 -1.054
C -0.325 -0.368 -0.326
N -1.275 0.281 0.252
C -2.122 -0.618 0.860
C -3.273 -0.148 1.567
N -4.214 0.201 2.143
C -1.799 -1.939 0.729
S -0.368 -2.088 -0.190
H 3.013 0.749 -2.035
H 3.542 1.749 -0.657
H 2.164 2.246 -1.676
H -2.329 -2.791 1.117

Harmonic vibrations (cm^-1): 29, 59, 91, 98, 152, 158, 296, 321, 387, 438, 494, 538, 554, 573, 586, 673, 699, 775, 791, 872, 888, 979, 1027, 1072, 1149, 1204, 1245, 1342, 1411, 1479, 1486, 1520, 1552, 1855, 2291, 3070, 3146, 3189, 3266
Zero-point energy: 2.589 eV
Entropy at 298.15 K (vibrations below 60 cm^-1 counted as 60): 428.5 J/(mol K)
Rotational constants (GHz): 2.063, 0.582, 0.498